Conformers of COCC(C)(C)n1cncc1P(C)C, computed (gas phase, atoms numbered as in the SMILES, hydrogens last, from a machine-learned potential, ±0.1 kcal/mol)

| conformer | shape | energy above the lowest (kcal/mol) |
| --- | --- | --- |
| 1 | C1-O2-C3-C4 -175°; O2-C3-C4-C5 -59°; C3-C4-N7-C8 111°; C10-C11-P12-C13 -22° | 0.00 |
| 2 | C1-O2-C3-C4 -96°; O2-C3-C4-C5 -57°; C3-C4-N7-C8 -107°; C10-C11-P12-C13 18° | 0.04 |
| 3 | C1-O2-C3-C4 176°; O2-C3-C4-C5 59°; C3-C4-N7-C8 119°; C10-C11-P12-C13 48° | 0.35 |
| 4 | C1-O2-C3-C4 -179°; O2-C3-C4-C5 53°; C3-C4-N7-C8 2°; C10-C11-P12-C13 55° | 0.93 |
| 5 | C1-O2-C3-C4 180°; O2-C3-C4-C5 -61°; C3-C4-N7-C8 0°; C10-C11-P12-C13 47° | 1.54 |